# Vibrations, computed (gas phase, harmonic)

## N[C@@H]1C=C[C@@H](c2ccncc2)C=C1, C11H12N2

Vibrational wavenumbers, cm⁻¹: 21, 38, 92, 134, 231, 259, 278, 336, 349, 384, 461, 478, 554, 564, 576, 675, 681, 740, 747, 770, 831, 838, 875, 884, 896, 925, 971, 979, 991, 1003, 1004, 1009, 1026, 1090, 1094, 1104, 1128, 1183, 1190, 1218, 1221, 1237, 1249, 1297, 1344, 1363, 1373, 1390, 1414, 1443, 1450, 1528, 1611, 1644, 1655, 1683, 1727, 3008, 3012, 3145, 3160, 3167, 3169, 3172, 3184, 3186, 3192, 3486, 3576
Zero-point energy: 548 kJ/mol
Entropy at 298.15 K (vibrations below 60 cm^-1 counted as 60): 431.1 J/(mol K)
Rotational constants (GHz): 2.392, 0.420, 0.412

## N#CC/C=C\C(=O)CC(F)(F)F, C7H6F3NO

Vibrational wavenumbers, cm⁻¹: 12, 30, 68, 79, 124, 149, 201, 260, 322, 346, 354, 398, 448, 522, 542, 558, 583, 668, 713, 799, 843, 876, 928, 950, 982, 1014, 1048, 1076, 1190, 1214, 1231, 1258, 1289, 1312, 1317, 1373, 1433, 1453, 1471, 1665, 1746, 2304, 3072, 3084, 3106, 3158, 3179, 3204
Zero-point energy: 323 kJ/mol
Entropy at 298.15 K (vibrations below 60 cm^-1 counted as 60): 455.4 J/(mol K)
Rotational constants (GHz): 2.526, 0.368, 0.355